Computed conformers (isolated molecules, atoms numbered as in the SMILES, hydrogens last, ±0.4 kJ/mol)

**C#C[C@H]1C[C@@H](N)CC[C@H]1[N+](=O)[O-]**

conformer: shape, energy above the lowest (kJ/mol)
1: C4-C5-N6-H18 60°; C8-C9-N10-O11 -96°; C2 on C3 equatorial; N6 on C5 equatorial; N10 on C9 axial, 0.0
2: C4-C5-N6-H18 63°; C8-C9-N10-O11 82°; C2 on C3 equatorial; N6 on C5 equatorial; N10 on C9 axial, 0.4
3: C4-C5-N6-H18 58°; C8-C9-N10-O11 6°; C2 on C3 axial; N6 on C5 axial; N10 on C9 equatorial, 1.0
4: C4-C5-N6-H18 -167°; C8-C9-N10-O11 -173°; C2 on C3 axial; N6 on C5 axial; N10 on C9 equatorial, 5.7
5: C4-C5-N6-H18 -49°; C8-C9-N10-O11 62°, 18.8

**C#C[C@H]1C[C@@H](N)CC[C@@H]1[N+](=O)[O-]**

1: C4-C5-N6-H18 -61°; C8-C9-N10-O11 -71°; C2 on C3 equatorial; N6 on C5 equatorial; N10 on C9 equatorial, 0.0
2: C4-C5-N6-H18 -67°; C8-C9-N10-O11 -130°; C2 on C3 axial; N6 on C5 axial; N10 on C9 axial, 10.4
3: C4-C5-N6-H18 -50°; C8-C9-N10-O11 -123°; C2 on C3 axial; N6 on C5 axial; N10 on C9 axial, 11.9
4: C4-C5-N6-H18 177°; C8-C9-N10-O11 69°, 26.4
5: C4-C5-N6-H18 -62°; C8-C9-N10-O11 66°, 27.5

**C#C[C@H]1C[C@H](S)CC[C@H]1C(N)=O**

1: C4-C5-S6-H18 -64°; C8-C9-C10-N11 6°; C9-C10-N11-H24 15°; C2 on C3 axial; S6 on C5 equatorial; C10 on C9 equatorial, 0.0
2: C4-C5-S6-H18 61°; C8-C9-C10-N11 44°; C9-C10-N11-H24 169°; C2 on C3 axial; S6 on C5 equatorial; C10 on C9 equatorial, 1.5
3: C4-C5-S6-H18 60°; C8-C9-C10-N11 176°; C9-C10-N11-H24 -178°; C2 on C3 equatorial; S6 on C5 axial; C10 on C9 axial, 1.9
4: C4-C5-S6-H18 -81°; C8-C9-C10-N11 175°; C9-C10-N11-H24 -178°; C2 on C3 equatorial; S6 on C5 axial; C10 on C9 axial, 4.9
5: C4-C5-S6-H18 -180°; C8-C9-C10-N11 -173°; C9-C10-N11-H24 177°; C2 on C3 axial; S6 on C5 equatorial; C10 on C9 equatorial, 6.0